Conformers, computed (isolated molecules, atoms numbered as in the SMILES, hydrogens last, machine-learned potential, ±0.4 kJ/mol):

C#CC(=C)[C@]1(CO)CC[C@H]2CCC[C@@H]3C[C@H](C(F)F)OC[C@@]231

conformer: shape | energy above the lowest (kJ/mol)
- 1: C2-C3-C5-C6 -50°; C3-C5-C6-O7 -167°; C5-C6-O7-H28 -84°; C15-C16-C17-F18 -55°; hydrogen bond O7-H···O20 1.89 Å | 0.00
- 2: C2-C3-C5-C6 -50°; C3-C5-C6-O7 -167°; C5-C6-O7-H28 -81°; C15-C16-C17-F18 55°; hydrogen bond O7-H···O20 1.86 Å | 1.94
- 3: C2-C3-C5-C6 -50°; C3-C5-C6-O7 -167°; C5-C6-O7-H28 -86°; C15-C16-C17-F18 175°; hydrogen bond O7-H···O20 1.89 Å | 5.53
- 4: C2-C3-C5-C6 132°; C3-C5-C6-O7 -167°; C5-C6-O7-H28 -80°; C15-C16-C17-F18 172°; hydrogen bond O7-H···O20 1.86 Å | 10.27
- 5: C2-C3-C5-C6 -47°; C3-C5-C6-O7 -60°; C5-C6-O7-H28 74°; C15-C16-C17-F18 -64° | 12.71

C=COCCN

- 1: C1-C2-O3-C4 0°; C2-O3-C4-C5 -179°; O3-C4-C5-N6 65°; C4-C5-N6-H14 -62° | 0.00
- 2: C1-C2-O3-C4 1°; C2-O3-C4-C5 178°; O3-C4-C5-N6 -61°; C4-C5-N6-H14 -61° | 0.56
- 3: C1-C2-O3-C4 0°; C2-O3-C4-C5 180°; O3-C4-C5-N6 -180°; C4-C5-N6-H14 59° | 5.04
- 4: C1-C2-O3-C4 0°; C2-O3-C4-C5 179°; O3-C4-C5-N6 -178°; C4-C5-N6-H14 74° | 5.19
- 5: C1-C2-O3-C4 0°; C2-O3-C4-C5 -82°; O3-C4-C5-N6 -63°; C4-C5-N6-H14 59° | 6.64

CNc1ccccc1C(=O)OCCCO

- 1: C1-N2-C3-C4 4°; C7-C8-C9-O10 -179°; C8-C9-O11-C12 180°; C9-O11-C12-C13 -82°; O11-C12-C13-C14 -177°; hydrogen bond N2-H···O10 1.88 Å | 0.00
- 2: C1-N2-C3-C4 -3°; C7-C8-C9-O10 -179°; C8-C9-O11-C12 -179°; C9-O11-C12-C13 83°; O11-C12-C13-C14 62°; hydrogen bond N2-H···O10 1.88 Å | 1.23
- 3: C1-N2-C3-C4 -1°; C7-C8-C9-O10 -180°; C8-C9-O11-C12 -180°; C9-O11-C12-C13 -180°; O11-C12-C13-C14 180°; hydrogen bond N2-H···O10 1.88 Å | 3.05
- 4: C1-N2-C3-C4 -1°; C7-C8-C9-O10 179°; C8-C9-O11-C12 179°; C9-O11-C12-C13 -99°; O11-C12-C13-C14 67°; hydrogen bond N2-H···O10 1.88 Å | 3.06
- 5: C1-N2-C3-C4 -3°; C7-C8-C9-O10 179°; C8-C9-O11-C12 180°; C9-O11-C12-C13 -180°; O11-C12-C13-C14 -179°; hydrogen bond N2-H···O10 1.88 Å | 3.63

NCc1cccc2cc(Br)[nH]c12

- 1: H13-N1-C2-C3 -65°; N1-C2-C3-C4 140°; hydrogen bond N11-H···N1 2.27 Å | 0.00
- 2: H13-N1-C2-C3 -54°; N1-C2-C3-C4 -100° | 16.20
- 3: H13-N1-C2-C3 -57°; N1-C2-C3-C4 -67° | 21.86
- 4: H13-N1-C2-C3 62°; N1-C2-C3-C4 -180° | 30.54